Isomers, computed (isolated molecules, 298.15 K)

C10H10N2O3 (±0.03 eV)

isomer                                 ΔH relative to the lowest isomer listed (eV)
Nc1ccc(CC(=O)/C=C/[N+](=O)[O-])cc1     4.041
C[C@@](O)(C#N)Cc1ccc([N+](=O)[O-])cc1  3.621
CC(=O)O[C@@](O)(C#N)Cc1ccncc1          0.895
N#Cc1ccc(C[C@@](N)(O)C(=O)O)cc1        0.218
N#Cc1ccc(C(O)(O)CC(N)=O)cc1            0.000

C11H23N3 (±0.01 eV)

isomer                                   ΔH relative to the lowest isomer listed (eV)
CC[C@@H]1C[C@H]2[C@@H](CN)CN[C@H]2CCN1   0.129
CC[C@@H]1C[C@@H]2[C@H](CN)CN[C@H]2CCN1   0.052
CC[C@@H]1C[C@H]2[C@@H](CN)CN[C@@H]2CCN1  0.048
CC[C@@H]1C[C@@H]2[C@@H](CN)CN[C@H]2CCN1  0.000